**Conformers of CC(=S)CO, computed (gas phase, atoms numbered as in the SMILES, hydrogens last, ±0.1 kcal/mol)**

| conformer | shape | ΔE (kcal/mol) |
| --- | --- | --- |
| 1 | C1-C2-C4-O5 48°; C2-C4-O5-H11 76° | 0.00 |
| 2 | C1-C2-C4-O5 19°; C2-C4-O5-H11 -82° | 0.75 |